## Torsional energies of O=CCC(F)(F)F, computed (isolated molecules, the rest relaxed at each angle, atoms numbered as in the SMILES, hydrogens last, from a machine-learned potential, ±0.4 kJ/mol)

C2-C3-C4-F5 angle (degrees): energy (kJ/mol)
- 0: 14
- 30: 6
- 60: 0
- 90: 6
- 120: 14
- 150: 6
- 180: 0
- 210: 6
- 240: 14
- 270: 6
- 300: 0
- 330: 6